**Computed reaction thermochemistry (isolated molecules, 298.15 K, machine-learned potential, ±3 kJ/mol)**

| reaction | type | heat of reaction (kJ/mol) |
| --- | --- | --- |
| Sc1cc2ccc(C3CC3)cc2o1 + ClCl = Sc1cc2cc(Cl)c(C3CC3)cc2o1 + Cl | chlorination of the aromatic ring | -122.3 |
| Sc1cc2ccc(C3CC3)cc2o1 + ClCl = Sc1cc2ccc(C3(Cl)CC3)cc2o1 + Cl | chlorination of a saturated carbon | -121.9 |
| Sc1cc2ccc(C3CC3)cc2o1 + [H][H] = CC(C)c1ccc2cc(S)oc2c1 | opening of the three-membered ring with hydrogen | -156.2 |
| Sc1cc2ccc(C3CC3)cc2o1 + ClCl = Sc1cc2ccc(C3CC3Cl)cc2o1 + Cl | chlorination of a saturated carbon | -118.9 |